Computed geometry (gas phase, Å, at the energy minimum)

21
C5H11BNO2P
O 1.258 3.236 -0.349
C 0.062 -1.467 -1.758
P 0.793 -2.004 -0.161
H -1.536 -0.169 1.946
H -1.407 2.167 1.633
N -0.473 -1.563 0.931
C 0.400 -3.784 -0.270
B 0.191 3.378 0.482
C -0.075 0.858 0.723
H 0.134 -0.387 -1.871
H 0.595 -4.250 0.694
H 1.624 4.083 -0.611
H 0.813 0.735 0.111
H -0.959 4.668 1.401
H -0.644 -3.944 -0.538
H -0.984 -1.768 -1.825
H 0.621 -1.932 -2.570
C -0.518 2.094 1.010
C -0.734 -0.347 1.227
H 1.045 -4.249 -1.015
O -0.207 4.644 0.810

Structure: CP(C)/N=C\C=C\B(O)O

27
C13H10BNO2
C 0.448 0.138 0.388
H -1.673 -0.195 0.399
H 0.080 0.710 4.203
H 2.038 1.496 -1.331
H -0.809 -1.698 -1.152
C 0.004 -1.281 -3.083
B -2.399 0.105 3.000
C 1.414 0.659 2.544
H 2.536 0.523 0.724
C -0.137 -1.071 -1.720
C 1.556 0.457 1.177
H -4.268 -0.243 2.647
C 1.480 0.706 -1.816
H 2.306 1.121 -3.755
O -3.436 -0.194 2.172
C -0.969 0.230 2.374
H -0.561 -2.056 -3.581
C 0.599 -0.078 -1.066
C 0.161 0.546 3.134
C 1.042 -0.705 -5.227
C -0.801 0.029 1.000
H -1.905 0.488 4.859
O -2.672 0.279 4.327
C 1.629 0.506 -3.180
H 2.280 0.896 3.146
N 1.167 -0.877 -6.366
C 0.890 -0.491 -3.818

Structure: N#Cc1ccc(-c2cccc(B(O)O)c2)cc1